Proton affinities of C=CC1CC(C#N)CO1, calculated (isolated molecules, 298.15 K, machine-learned potential, ±0.02 eV):

{"ion_formed": "C=CC1CC(C#N)C[OH+]1", "atom": "O", "proton_affinity_ev": 8.299}
{"ion_formed": "C=CC1CC(C#[NH+])CO1", "atom": "N", "proton_affinity_ev": 8.274}